**Bond lengths and angles, calculated (gas phase, atoms numbered as in the SMILES, hydrogens last)**

C=CC[C@H](Cc1ccco1)N=O:

bond,length (Å)
C1=C2,1.332
C2-C3,1.499
C3-C4,1.531
C4-C5,1.532
C5-C6,1.483
C6:C7,1.356
C7:C8,1.434
C8:C9,1.353
C9:O10,1.361
C4-N11,1.487
N11=O12,1.208
O10:C6,1.365

angle,value (degrees)
C1-C2-C3,123.7
C2-C3-C4,114.1
C3-C4-C5,113.2
C3-C4-N11,108.0
C5-C4-N11,106.4
C4-C5-C6,111.7
C5-C6-C7,133.6
C5-C6-O10,116.4
C7-C6-O10,110.0
C6-C7-C8,106.5
C7-C8-C9,106.0
C8-C9-O10,110.6
C9-O10-C6,106.9
C4-N11-O12,113.4

NC[C@]1(C(N)=O)C[C@]2(SCc3ccsc3)OC[C@]3(N)OC[C@@]32N1:

bond,length (Å)
N1-C2,1.461
C2-C3,1.532
C3-C4,1.535
C4-N5,1.356
C4=O6,1.218
C3-C7,1.562
C7-C8,1.516
C8-S9,1.862
S9-C10,1.820
C10-C11,1.496
C11:C12,1.425
C12:C13,1.366
C13:S14,1.710
S14:C15,1.706
C8-O16,1.399
O16-C17,1.448
C17-C18,1.549
C18-N19,1.416
C18-O20,1.436
O20-C21,1.444
C21-C22,1.543
C22-N23,1.439
N23-C3,1.502
C22-C8,1.506
C15:C11,1.370
C22-C18,1.560

angle,value (degrees)
N1-C2-C3,110.2
C2-C3-C4,106.9
C2-C3-C7,110.2
C2-C3-N23,111.1
C4-C3-C7,110.6
C4-C3-N23,111.4
C7-C3-N23,106.7
C3-C4-N5,115.1
C3-C4-O6,120.7
N5-C4-O6,123.9
C3-C7-C8,99.8
C7-C8-S9,109.3
C7-C8-O16,122.7
C7-C8-C22,101.3

NC[C@]1(C(N)=O)C[C@]2(SCc3ccsc3)OC[C@@]3(N)OC[C@@]23N1:

bond,length (Å)
N1-C2,1.463
C2-C3,1.529
C3-C4,1.532
C4-N5,1.354
C4=O6,1.218
C3-C7,1.534
C7-C8,1.519
C8-S9,1.833
S9-C10,1.821
C10-C11,1.495
C11:C12,1.424
C12:C13,1.366
C13:S14,1.709
S14:C15,1.707
C8-O16,1.423
O16-C17,1.426
C17-C18,1.524
C18-N19,1.421
C18-O20,1.446
O20-C21,1.449
C21-C22,1.529
C22-N23,1.447
N23-C3,1.470
C22-C8,1.553
C15:C11,1.370
C22-C18,1.557

angle,value (degrees)
N1-C2-C3,108.3
C2-C3-C4,107.9
C2-C3-C7,113.0
C2-C3-N23,112.3
C4-C3-C7,109.7
C4-C3-N23,110.9
C7-C3-N23,103.0
C3-C4-N5,114.9
C3-C4-O6,121.4
N5-C4-O6,123.6
C3-C7-C8,104.4
C7-C8-S9,115.1
C7-C8-O16,108.8
C7-C8-C22,105.4

C=Cc1cnc(C(=O)OC)cn1:

bond,length (Å)
C1=C2,1.335
C2-C3,1.465
C3:C4,1.400
C4:N5,1.328
N5:C6,1.333
C6-C7,1.494
C7=O8,1.208
C7-O9,1.329
O9-C10,1.432
C6:C11,1.396
C11:N12,1.328
N12:C3,1.340

angle,value (degrees)
C1-C2-C3,123.6
C2-C3-C4,120.2
C2-C3-N12,119.1
C4-C3-N12,120.7
C3-C4-N5,122.9
C4-N5-C6,115.8
N5-C6-C7,119.7
N5-C6-C11,121.9
C7-C6-C11,118.4
C6-C7-O8,122.6
C6-C7-O9,113.0
O8-C7-O9,124.4
C7-O9-C10,114.1
C6-C11-N12,122.1